# Reaction enthalpies from bond strengths (computed, isolated molecules, 298.15 K, bond dissociation enthalpies in kJ/mol, machine-learned potential, ±2 kJ/mol)

NC(=O)C1(Cl)CCCN1 + chloromethane (CCl) -> CC1(C(N)=O)CCCN1 + chlorine (ClCl): ΔH 88.2 kJ/mol
  broken: C-Cl in NC(=O)C1(Cl)CCCN1 287.5, C-Cl in chloromethane (CCl) 349.7
  formed: C-C in CC1(C(N)=O)CCCN1 307.0, Cl-Cl in chlorine (ClCl) 242.0